Computed reaction enthalpies from bond strengths (isolated molecules, 298.15 K, bond dissociation enthalpies in kJ/mol, ±2 kJ/mol)

C=NOC(=O)Cc1ccccc1 + N → NCc1ccccc1 + C=NOC=O
Broken: C-C in C=NOC(=O)Cc1ccccc1 327.4, N-H in N 448.6
Formed: C-N in NCc1ccccc1 305.6, C-H in C=NOC=O 412.6
ΔH = 776.0 - 718.2 = 57.8 kJ/mol

CCCC(O)CN + Br → CC(Br)CC(O)CN + [H][H]
Broken: C-H in CCCC(O)CN 413.8, Br-H in Br 364.7
Formed: C-Br in CC(Br)CC(O)CN 296.5, H-H in [H][H] 435.4
ΔH = 778.5 - 731.9 = 46.6 kJ/mol